One bond to hydrogen stretched or pressed: computed positions (Å) and forces (eV/Å, ±0.009); atoms in the order of the SMILES, hydrogens last

| molecule | bond | relaxed length (Å) | length (Å) | force on H, away from its neighbour (eV/Å) | energy above the relaxed shape (eV) |
| --- | --- | --- | --- | --- | --- |
| O=C1C[C@@H](Oc2ccccc2)N1 | C3–H13 | 1.085 | 1.303 | -4.068 | 0.541 |

# O=C1C[C@@H](Oc2ccccc2)N1

| atom | x (Å) | y (Å) | z (Å) | Fx (eV/Å) | Fy (eV/Å) | Fz (eV/Å) |
| --- | --- | --- | --- | --- | --- | --- |
| O1 | -2.509 | -2.905 | -2.221 | 0.038 | 0.028 | 0.014 |
| C2 | -1.714 | -2.494 | -1.425 | -0.125 | -0.175 | 0.032 |
| C3 | -0.382 | -2.978 | -0.834 | -0.279 | -2.989 | 1.943 |
| C4 | -0.396 | -1.667 | -0.030 | -0.006 | -0.038 | 0.156 |
| O5 | 0.664 | -0.834 | -0.420 | -0.022 | -0.023 | -0.015 |
| C6 | 0.676 | 0.435 | 0.093 | -0.025 | -0.011 | 0.016 |
| C7 | -0.271 | 0.927 | 0.985 | 0.018 | -0.012 | -0.023 |
| C8 | -0.157 | 2.239 | 1.445 | 0.005 | -0.001 | 0.013 |
| C9 | 0.881 | 3.053 | 1.021 | -0.006 | 0.031 | 0.013 |
| C10 | 1.821 | 2.549 | 0.123 | -0.005 | -0.029 | -0.002 |
| C11 | 1.723 | 1.247 | -0.340 | 0.018 | 0.032 | 0.004 |
| N12 | -1.679 | -1.362 | -0.642 | 0.090 | -0.059 | -0.010 |
| H13 | -0.468 | -4.076 | -0.137 | 0.282 | 3.420 | -2.185 |
| H14 | 0.434 | -3.027 | -1.549 | 0.013 | -0.182 | 0.089 |
| H15 | -0.429 | -1.752 | 1.056 | 0.004 | 0.009 | -0.015 |
| H16 | -1.088 | 0.313 | 1.336 | -0.002 | 0.005 | 0.003 |
| H17 | -0.892 | 2.616 | 2.141 | -0.003 | 0.003 | -0.004 |
| H18 | 0.961 | 4.068 | 1.382 | -0.005 | -0.019 | -0.009 |
| H19 | 2.635 | 3.173 | -0.217 | 0.003 | 0.000 | 0.000 |
| H20 | 2.442 | 0.839 | -1.034 | 0.004 | -0.004 | -0.008 |
| H21 | -2.267 | -0.546 | -0.616 | 0.001 | 0.016 | -0.013 |